Conformers of O=C(O)CC[C@H](Br)c1ccccc1 (calculated, isolated molecules, atoms numbered as in the SMILES, hydrogens last, machine-learned potential, ±0.1 kcal/mol)

{"conformer": "1", "shape": "O1-C2-O3-H14 0°; O1-C2-C4-C5 -1°; C2-C4-C5-C6 -67°; C4-C5-C6-Br7 -63°; C5-C6-C8-C9 -116°", "delta_e_kcal_per_mol": 0.00}
{"conformer": "2", "shape": "O1-C2-O3-H14 0°; O1-C2-C4-C5 2°; C2-C4-C5-C6 65°; C4-C5-C6-Br7 178°; C5-C6-C8-C9 59°", "delta_e_kcal_per_mol": 0.16}
{"conformer": "3", "shape": "O1-C2-O3-H14 -1°; O1-C2-C4-C5 -6°; C2-C4-C5-C6 180°; C4-C5-C6-Br7 -65°; C5-C6-C8-C9 46°", "delta_e_kcal_per_mol": 1.10}
{"conformer": "4", "shape": "O1-C2-O3-H14 0°; O1-C2-C4-C5 -78°; C2-C4-C5-C6 68°; C4-C5-C6-Br7 -176°; C5-C6-C8-C9 63°", "delta_e_kcal_per_mol": 1.14}